## Bonds broken and formed (calculated, gas phase, 298.15 K, bond dissociation enthalpies in kcal/mol, from a machine-learned potential, ±0.4 kcal/mol)

COCC(=O)CN + methane (C) -> COCC(C)=O + methylamine (CN)
Broken: C-C in COCC(=O)CN 77.2, C-H in methane (C) 104.7
Formed: C-C in COCC(C)=O 84.7, C-H in methylamine (CN) 92.7
ΔH = 181.9 - 177.4 = 4.5 kcal/mol

CC(=O)C=CN + methane (C) -> CCC(=O)C=CN + hydrogen ([H][H])
Broken: C-H in CC(=O)C=CN 95.9, C-H in methane (C) 104.7
Formed: C-C in CCC(=O)C=CN 84.0, H-H in hydrogen ([H][H]) 104.1
ΔH = 200.6 - 188.1 = 12.5 kcal/mol